**Calculated electron affinities of radicals (gas phase, 298.15 K, ±2 kJ/mol)**

radical: anion, electron affinity (kJ/mol)
[NH]C(=O)c1nc(Br)cs1: [NH-]C(=O)c1nc(Br)cs1, 340